# Proton affinities of CC(C)(C)C(=S)CCC(=O)O, calculated (gas phase, 298.15 K, ±0.02 eV)

ion formed: atom | proton affinity (eV)
CC(C)(C)C(=[SH+])CCC(=O)O: S | 9.104
CC(C)(C)C(=S)CCC(O)=[OH+]: O | 9.010